Calculated enthalpies of isomers (isolated molecules, 298.15 K, ±2 kJ/mol):

**C3H8NO5P**

isomer	ΔH relative to the lowest isomer listed (kJ/mol)
CO[P@](C)(=O)OC[N+](=O)[O-]	398.8
O=[N+]([O-])CCCP(=O)(O)O	306.0
NCOC(=O)CP(=O)(O)O	28.6
CO[P@](=O)(O)OCC(N)=O	0.0

**C10H9F2N**

isomer	ΔH relative to the lowest isomer listed (kJ/mol)
FC(F)CC=C=Cc1ccncc1	143.3
Nc1ccc(C=C=CC(F)F)cc1	120.0
FC(F)/C=C/C=C/c1ccncc1	87.6
N#C[C@H](CF)Cc1ccc(F)cc1	31.1
N#Cc1ccc([C@H](F)CCF)cc1	21.7
N#C[C@H](Cc1ccccc1)C(F)F	6.7
N#C[C@H](CC(F)F)c1ccccc1	1.1
N#CCCc1cccc(C(F)F)c1	0.8
N#CC[C@H](c1ccccc1)C(F)F	0.0

**C6H3N5O3S**

isomer	ΔH relative to the lowest isomer listed (kJ/mol)
O=[N+]([O-])c1cccc(Sc2nnon2)n1	311.9
O=C(O/C=N/c1cnsn1)c1cnno1	0.0